**Reaction thermochemistry, calculated (isolated molecules, 298.15 K, from a machine-learned potential, ±3 kJ/mol)**

reaction: heat of reaction (kJ/mol)
- [SiH3]C=Cc1ccccc1 + Br -> [SiH3]C(Br)Cc1ccccc1: -53.2
- [SiH3]C=Cc1ccccc1 + O -> OC(C[SiH3])c1ccccc1: -31.8
- [SiH3]C=Cc1ccccc1 + BrBr -> [SiH3]C(Br)C(Br)c1ccccc1: -99.3
- [SiH3]C=Cc1ccccc1 + O[N+](=O)[O-] -> O=[N+]([O-])c1ccc(C=C[SiH3])cc1 + O: -127.1
- [SiH3]C=Cc1ccccc1 + Cl -> [SiH3]C(Cl)Cc1ccccc1: -41.0
- [SiH3]C=Cc1ccccc1 + ClCl -> [SiH3]C=Cc1ccccc1Cl + Cl: -119.7
- [SiH3]C=Cc1ccccc1 + ClCl -> [SiH3]C=Cc1ccc(Cl)cc1 + Cl: -122.9
- [SiH3]C=Cc1ccccc1 + Cl -> [SiH3]CC(Cl)c1ccccc1: -49.9
- [SiH3]c1cccc(C=Cc2ccc(Cl)cc2)c1 + O -> OC(Cc1cccc([SiH3])c1)c1ccc(Cl)cc1: -27.1
- [SiH3]c1cccc(C=Cc2ccc(Cl)cc2)c1 + ClCl -> [SiH3]c1ccc(Cl)c(C=Cc2ccc(Cl)cc2)c1 + Cl: -121.2
- [SiH3]c1cccc(C=Cc2ccc(Cl)cc2)c1 + Br -> [SiH3]c1cccc(C(Br)Cc2ccc(Cl)cc2)c1: -53.1
- [SiH3]c1cccc(C=Cc2ccc(Cl)cc2)c1 + C=CC=C -> [SiH3]c1cccc(C2CC=CCC2c2ccc(Cl)cc2)c1: -147.5
- [SiH3]c1cccc(C=Cc2ccc(Cl)cc2)c1 + [H][H] -> [SiH3]c1cccc(CCc2ccc(Cl)cc2)c1: -104.6
- [SiH3]c1cccc(C=Cc2ccc(Cl)cc2)c1 + Cl -> [SiH3]c1cccc(CC(Cl)c2ccc(Cl)cc2)c1: -44.8
- [SiH3]c1cccc(C=Cc2ccc(Cl)cc2)c1 + Br -> [SiH3]c1cccc(CC(Br)c2ccc(Cl)cc2)c1: -53.6
- [SiH3]c1cccc(C=Cc2ccc(Cl)cc2)c1 + O[N+](=O)[O-] -> O=[N+]([O-])c1ccc(C=Cc2ccc(Cl)cc2)cc1[SiH3] + O: -137.9
- CS(=O)c1cccc(CCl)c1 + O -> CS(=O)c1cccc(CO)c1 + Cl: 23.6
- CS(=O)c1cccc(CCl)c1 + O[N+](=O)[O-] -> CS(=O)c1cc(CCl)cc([N+](=O)[O-])c1 + O: -120.3
- CS(=O)c1cccc(CCl)c1 + ClCl -> CS(=O)c1cccc(C(Cl)Cl)c1 + Cl: -108.1
- CS(=O)c1cccc(CCl)c1 + ClCl -> CS(=O)c1cc(Cl)cc(CCl)c1 + Cl: -119.5
- CS(=O)c1cccc(CCl)c1 + C -> CCl + Cc1cccc(S(C)=O)c1: 11.1
- CS(=O)c1cccc(CCl)c1 + ClCl -> CS(=O)c1cc(CCl)ccc1Cl + Cl: -120.7
- CS(=O)c1cccc(CCl)c1 + ClCl -> O=S(CCl)c1cccc(CCl)c1 + Cl: -103.7
- CS(=O)c1cccc(CCl)c1 + O[N+](=O)[O-] -> CS(=O)c1cc(CCl)ccc1[N+](=O)[O-] + O: -117.1
- ClCc1cccc(-c2ccc(Cl)cc2)c1 + ClCl -> Clc1ccc(-c2cccc(C(Cl)Cl)c2)cc1 + Cl: -108.8
- ClCc1cccc(-c2ccc(Cl)cc2)c1 + O -> OCc1cccc(-c2ccc(Cl)cc2)c1 + Cl: 27.3
- ClCc1cccc(-c2ccc(Cl)cc2)c1 + C -> CCl + Cc1cccc(-c2ccc(Cl)cc2)c1: 12.8
- ClCc1cccc(-c2ccc(Cl)cc2)c1 + ClCl -> ClCc1cccc(-c2ccc(Cl)cc2Cl)c1 + Cl: -113.0
- ClCc1cccc(-c2ccc(Cl)cc2)c1 + ClCl -> ClCc1cccc(-c2ccc(Cl)cc2)c1Cl + Cl: -113.5
- ClCc1cccc(-c2ccc(Cl)cc2)c1 + O[N+](=O)[O-] -> O=[N+]([O-])c1cc(-c2cccc(CCl)c2)ccc1Cl + O: -97.4
- ClCc1cccc(-c2ccc(Cl)cc2)c1 + O[N+](=O)[O-] -> O=[N+]([O-])c1cc(Cl)ccc1-c1cccc(CCl)c1 + O: -103.2
- ClCc1cccc(Br)c1 + O[N+](=O)[O-] -> O=[N+]([O-])c1cc(Br)cc(CCl)c1 + O: -118.7
- ClCc1cccc(Br)c1 + O[N+](=O)[O-] -> O=[N+]([O-])c1ccc(CCl)cc1Br + O: -95.3
- ClCc1cccc(Br)c1 + ClCl -> ClCc1cc(Br)ccc1Cl + Cl: -119.3
- ClCc1cccc(Br)c1 + O -> OCc1cccc(Br)c1 + Cl: 23.3
- ClCc1cccc(Br)c1 + C -> CCl + Cc1cccc(Br)c1: 10.6
- ClCc1cccc(Br)c1 + ClCl -> ClCc1ccc(Cl)c(Br)c1 + Cl: -113.1
- ClCc1cccc(Br)c1 + Cl -> ClCc1cccc(Cl)c1 + Br: 4.4
- ClCc1cccc(Br)c1 + ClCl -> ClC(Cl)c1cccc(Br)c1 + Cl: -107.7
- ClCc1cccc(C2CC2)c1 + ClCl -> ClCc1cccc(C2CC2Cl)c1 + Cl: -117.1
- ClCc1cccc(C2CC2)c1 + ClCl -> ClCc1ccc(Cl)c(C2CC2)c1 + Cl: -120.8
- ClCc1cccc(C2CC2)c1 + O[N+](=O)[O-] -> O=[N+]([O-])c1ccc(CCl)cc1C1CC1 + O: -113.9
- ClCc1cccc(C2CC2)c1 + ClCl -> ClC(Cl)c1cccc(C2CC2)c1 + Cl: -109.1
- ClCc1cccc(C2CC2)c1 + ClCl -> ClCc1cc(Cl)cc(C2CC2)c1 + Cl: -122.9
- ClCc1cccc(C2CC2)c1 + O[N+](=O)[O-] -> O=[N+]([O-])c1cc(CCl)cc(C2CC2)c1 + O: -127.5
- ClCc1cccc(C2CC2)c1 + O -> OCc1cccc(C2CC2)c1 + Cl: 24.7
- ClCc1cccc(C2CC2)c1 + [H][H] -> CC(C)c1cccc(CCl)c1: -153.0
- ClCc1cccc(C2CCC2)c1 + O -> OCc1cccc(C2CCC2)c1 + Cl: 24.9
- ClCc1cccc(C2CCC2)c1 + [H][H] -> CCC(C)c1cccc(CCl)c1: -148.4
- ClCc1cccc(C2CCC2)c1 + C -> CCl + Cc1cccc(C2CCC2)c1: 14.0
- ClCc1cccc(C2CCC2)c1 + ClCl -> ClCc1cccc(C2CCC2Cl)c1 + Cl: -136.9
- ClCc1cccc(C2CCC2)c1 + ClCl -> ClCc1ccc(Cl)c(C2CCC2)c1 + Cl: -124.1
- ClCc1cccc(C2CCC2)c1 + ClCl -> ClCc1cc(C2CCC2)ccc1Cl + Cl: -122.3
- ClCc1cccc(C2CCC2)c1 + O[N+](=O)[O-] -> O=[N+]([O-])c1c(CCl)cccc1C1CCC1 + O: -112.1
- ClCc1cccc(C2CCC2)c1 + O[N+](=O)[O-] -> O=[N+]([O-])c1ccc(CCl)cc1C1CCC1 + O: -118.2
- O=Cc1cccc(CCl)c1 + CO -> COC(O)c1cccc(CCl)c1: -35.9
- O=Cc1cccc(CCl)c1 + ClCl -> O=Cc1cc(CCl)ccc1Cl + Cl: -113.5
- O=Cc1cccc(CCl)c1 + ClCl -> O=Cc1cc(Cl)cc(CCl)c1 + Cl: -118.8
- O=Cc1cccc(CCl)c1 + O -> OC(O)c1cccc(CCl)c1: -15.5
- O=Cc1cccc(CCl)c1 + CN -> CN=Cc1cccc(CCl)c1 + O: -23.2
- O=Cc1cccc(CCl)c1 + C -> CCl + Cc1cccc(C=O)c1: 10.9
- O=Cc1cccc(CCl)c1 + OO -> O=C(O)c1cccc(CCl)c1 + O: -365.0
- O=Cc1cccc(CCl)c1 + [H][H] -> OCc1cccc(CCl)c1: -59.3